## Bond lengths and angles (computed, gas phase, atoms numbered as in the SMILES, hydrogens last)

### CN(C)[C@@H]1C(=O)N[C@@H]1CN

bond: length (Å)
C1-N2: 1.456
N2-C3: 1.460
N2-C4: 1.443
C4-C5: 1.545
C5=O6: 1.204
C5-N7: 1.365
N7-C8: 1.467
C8-C9: 1.528
C9-N10: 1.451
C8-C4: 1.562

angle: value (degrees)
C1-N2-C3: 109.5
C1-N2-C4: 109.7
C3-N2-C4: 110.3
N2-C4-C5: 118.7
N2-C4-C8: 119.0
C5-C4-C8: 85.3
C4-C5-O6: 136.4
C4-C5-N7: 90.8
O6-C5-N7: 132.8
C5-N7-C8: 96.0
N7-C8-C9: 113.9
N7-C8-C4: 86.5
C9-C8-C4: 117.6
C8-C9-N10: 116.9

### CN(C)[C@@H]1C(=O)N[C@H]1c1ccc(Cl)cc1

bond: length (Å)
C1-N2: 1.458
N2-C3: 1.454
N2-C4: 1.439
C4-C5: 1.543
C5=O6: 1.202
C5-N7: 1.368
N7-C8: 1.466
C8-C9: 1.498
C9:C10: 1.395
C10:C11: 1.388
C11:C12: 1.390
C12-Cl13: 1.730
C12:C14: 1.387
C14:C15: 1.391
C8-C4: 1.562
C15:C9: 1.392

angle: value (degrees)
C1-N2-C3: 110.2
C1-N2-C4: 110.3
C3-N2-C4: 110.0
N2-C4-C5: 115.4
N2-C4-C8: 115.7
C5-C4-C8: 85.4
C4-C5-O6: 136.1
C4-C5-N7: 91.1
O6-C5-N7: 132.7
C5-N7-C8: 95.9
N7-C8-C9: 116.0
N7-C8-C4: 86.9
C9-C8-C4: 118.1
C8-C9-C10: 120.9

### CN(C)[C@@H]1C(=O)N[C@@H]1c1ccncc1

bond: length (Å)
C1-N2: 1.459
N2-C3: 1.454
N2-C4: 1.437
C4-C5: 1.545
C5=O6: 1.202
C5-N7: 1.364
N7-C8: 1.462
C8-C9: 1.499
C9:C10: 1.390
C10:C11: 1.391
C11:N12: 1.334
N12:C13: 1.337
C13:C14: 1.388
C8-C4: 1.574
C14:C9: 1.392

angle: value (degrees)
C1-N2-C3: 109.9
C1-N2-C4: 110.4
C3-N2-C4: 110.3
N2-C4-C5: 115.9
N2-C4-C8: 117.6
C5-C4-C8: 85.3
C4-C5-O6: 136.1
C4-C5-N7: 91.2
O6-C5-N7: 132.7
C5-N7-C8: 96.8
N7-C8-C9: 115.2
N7-C8-C4: 86.6
C9-C8-C4: 118.4
C8-C9-C10: 120.3

### CN(C)[C@@H]1C(=O)N[C@H]1c1ccncc1

bond: length (Å)
C1-N2: 1.454
N2-C3: 1.459
N2-C4: 1.438
C4-C5: 1.543
C5=O6: 1.201
C5-N7: 1.369
N7-C8: 1.464
C8-C9: 1.498
C9:C10: 1.390
C10:C11: 1.390
C11:N12: 1.334
N12:C13: 1.336
C13:C14: 1.389
C8-C4: 1.563
C14:C9: 1.392

angle: value (degrees)
C1-N2-C3: 110.1
C1-N2-C4: 109.8
C3-N2-C4: 110.3
N2-C4-C5: 115.7
N2-C4-C8: 115.7
C5-C4-C8: 85.3
C4-C5-O6: 136.1
C4-C5-N7: 91.2
O6-C5-N7: 132.8
C5-N7-C8: 95.9
N7-C8-C9: 116.0
N7-C8-C4: 87.0
C9-C8-C4: 117.5
C8-C9-C10: 120.7

### CN(C)[C@@H]1NC(=O)[C@@H]1Br

bond: length (Å)
C1-N2: 1.454
N2-C3: 1.456
N2-C4: 1.426
C4-N5: 1.481
N5-C6: 1.370
C6=O7: 1.198
C6-C8: 1.538
C8-Br9: 1.911
C8-C4: 1.560

angle: value (degrees)
C1-N2-C3: 110.3
C1-N2-C4: 112.2
C3-N2-C4: 114.9
N2-C4-N5: 118.2
N2-C4-C8: 119.4
N5-C4-C8: 85.8
C4-N5-C6: 96.5
N5-C6-O7: 133.4
N5-C6-C8: 90.6
O7-C6-C8: 135.9
C6-C8-Br9: 119.0
C6-C8-C4: 86.8
Br9-C8-C4: 120.8

### CN(C)[C@@H]1NC(=O)[C@H]1C(C)(C)C

bond: length (Å)
C1-N2: 1.454
N2-C3: 1.454
N2-C4: 1.432
C4-N5: 1.486
N5-C6: 1.370
C6=O7: 1.204
C6-C8: 1.538
C8-C9: 1.531
C9-C10: 1.528
C9-C11: 1.527
C9-C12: 1.528
C8-C4: 1.549

angle: value (degrees)
C1-N2-C3: 110.0
C1-N2-C4: 114.6
C3-N2-C4: 111.4
N2-C4-N5: 118.2
N2-C4-C8: 118.4
N5-C4-C8: 87.2
C4-N5-C6: 94.8
N5-C6-O7: 132.3
N5-C6-C8: 91.9
O7-C6-C8: 135.7
C6-C8-C9: 116.1
C6-C8-C4: 85.9
C9-C8-C4: 118.5
C8-C9-C10: 111.5